Bond strengths (computed, isolated molecules, 298.15 K, from a machine-learned potential, ±2 kJ/mol)

CC(=O)Nc1cccc(CCC=O)c1

| bond | radicals formed | bond dissociation enthalpy (kJ/mol) |
| --- | --- | --- |
| C-C | [CH2]c1cccc(NC(C)=O)c1 + [CH2]C=O | 299.3 |
| C-N | acetyl radical, C[C]=O + [NH]c1cccc(CCC=O)c1 | 349.1 |
| C-C | [CH2]Cc1cccc(NC(C)=O)c1 + formyl radical, [CH]=O | 354.4 |
| C-C | methyl radical, [CH3] + O=[C]Nc1cccc(CCC=O)c1 | 367.3 |
| C-H | CC(=O)Nc1cccc([CH]CC=O)c1 + hydrogen atom, [H] | 373.5 |
| C-H | CC(=O)Nc1cccc(CC[C]=O)c1 + hydrogen atom, [H] | 373.9 |
| C-H | CC(=O)Nc1cccc(C[CH]C=O)c1 + hydrogen atom, [H] | 378.3 |
| N-H | CC(=O)[N]c1cccc(CCC=O)c1 + hydrogen atom, [H] | 402.0 |
| C-H | [CH2]C(=O)Nc1cccc(CCC=O)c1 + hydrogen atom, [H] | 409.5 |
| C-C | CC(=O)Nc1c[c]ccc1 + [CH2]CC=O | 432.0 |
| C-N | CC([NH])=O + O=CCCc1c[c]ccc1 | 461.1 |
| C-H | CC(=O)Nc1c[c]cc(CCC=O)c1 + hydrogen atom, [H] | 470.5 |
| C-H | CC(=O)Nc1cc[c]c(CCC=O)c1 + hydrogen atom, [H] | 473.0 |
| C-H | CC(=O)Nc1[c]ccc(CCC=O)c1 + hydrogen atom, [H] | 474.9 |
| C-H | CC(=O)Nc1[c]c(CCC=O)ccc1 + hydrogen atom, [H] | 475.0 |

CC(=O)Nc1cccc(CCN(C)C)c1

| bond | radicals formed | bond dissociation enthalpy (kJ/mol) |
| --- | --- | --- |
| C-C | [CH2]c1cccc(NC(C)=O)c1 + [CH2]N(C)C | 289.3 |
| C-N | C[N]CCc1cccc(NC(C)=O)c1 + methyl radical, [CH3] | 325.3 |
| C-N | [CH2]Cc1cccc(NC(C)=O)c1 + C[N]C | 333.1 |
| C-N | acetyl radical, C[C]=O + CN(C)CCc1cccc([NH])c1 | 346.7 |
| C-C | methyl radical, [CH3] + CN(C)CCc1cccc(N[C]=O)c1 | 366.3 |
| C-H | CC(=O)Nc1cccc([CH]CN(C)C)c1 + hydrogen atom, [H] | 366.6 |
| C-H | CC(=O)Nc1cccc(C[CH]N(C)C)c1 + hydrogen atom, [H] | 382.5 |
| C-H | [CH2]N(C)CCc1cccc(NC(C)=O)c1 + hydrogen atom, [H] | 383.1 |
| N-H | CC(=O)[N]c1cccc(CCN(C)C)c1 + hydrogen atom, [H] | 400.5 |
| C-H | [CH2]C(=O)Nc1cccc(CCN(C)C)c1 + hydrogen atom, [H] | 409.3 |
| C-C | CC(=O)Nc1c[c]ccc1 + [CH2]CN(C)C | 428.9 |
| C-N | CC([NH])=O + CN(C)CCc1c[c]ccc1 | 458.4 |
| C-H | CC(=O)Nc1c[c]cc(CCN(C)C)c1 + hydrogen atom, [H] | 470.8 |
| C-H | CC(=O)Nc1[c]c(CCN(C)C)ccc1 + hydrogen atom, [H] | 472.5 |
| C-H | CC(=O)Nc1[c]ccc(CCN(C)C)c1 + hydrogen atom, [H] | 472.9 |
| C-H | CC(=O)Nc1cc[c]c(CCN(C)C)c1 + hydrogen atom, [H] | 474.2 |

CC(=O)Nc1cccc(CCS)c1

| bond | radicals formed | bond dissociation enthalpy (kJ/mol) |
| --- | --- | --- |
| C-C | [CH2]c1cccc(NC(C)=O)c1 + [CH2]S | 303.4 |
| C-S | [CH2]Cc1cccc(NC(C)=O)c1 + sulfanyl radical, [SH] | 318.5 |
| C-N | acetyl radical, C[C]=O + [NH]c1cccc(CCS)c1 | 348.4 |
| S-H | CC(=O)Nc1cccc(CC[S])c1 + hydrogen atom, [H] | 367.3 |
| C-H | CC(=O)Nc1cccc([CH]CS)c1 + hydrogen atom, [H] | 367.6 |
| C-C | methyl radical, [CH3] + O=[C]Nc1cccc(CCS)c1 | 367.8 |
| C-H | CC(=O)Nc1cccc(C[CH]S)c1 + hydrogen atom, [H] | 394.5 |
| N-H | CC(=O)[N]c1cccc(CCS)c1 + hydrogen atom, [H] | 403.5 |
| C-H | [CH2]C(=O)Nc1cccc(CCS)c1 + hydrogen atom, [H] | 409.4 |
| C-C | CC(=O)Nc1c[c]ccc1 + [CH2]CS | 430.8 |
| C-N | CC([NH])=O + SCCc1c[c]ccc1 | 460.0 |
| C-H | CC(=O)Nc1c[c]cc(CCS)c1 + hydrogen atom, [H] | 471.4 |
| C-H | CC(=O)Nc1[c]ccc(CCS)c1 + hydrogen atom, [H] | 473.5 |
| C-H | CC(=O)Nc1[c]c(CCS)ccc1 + hydrogen atom, [H] | 473.8 |
| C-H | CC(=O)Nc1cc[c]c(CCS)c1 + hydrogen atom, [H] | 474.0 |

CC(=O)OCCc1cccc(C#N)c1

| bond | radicals formed | bond dissociation enthalpy (kJ/mol) |
| --- | --- | --- |
| C-C | [CH2]OC(C)=O + [CH2]c1cccc(C#N)c1 | 326.8 |
| C-H | CC(=O)OC[CH]c1cccc(C#N)c1 + hydrogen atom, [H] | 374.6 |
| C-O | CC([O])=O + [CH2]Cc1cccc(C#N)c1 | 375.4 |
| C-C | methyl radical, [CH3] + N#Cc1cccc(CCO[C]=O)c1 | 397.1 |
| C-H | [CH2]C(=O)OCCc1cccc(C#N)c1 + hydrogen atom, [H] | 412.8 |
| C-H | CC(=O)O[CH]Cc1cccc(C#N)c1 + hydrogen atom, [H] | 413.9 |
| C-O | acetyl radical, C[C]=O + N#Cc1cccc(CC[O])c1 | 419.1 |
| C-C | [CH2]COC(C)=O + N#Cc1c[c]ccc1 | 439.0 |
| C-H | CC(=O)OCCc1[c]ccc(C#N)c1 + hydrogen atom, [H] | 472.7 |
| C-H | CC(=O)OCCc1c[c]cc(C#N)c1 + hydrogen atom, [H] | 474.3 |
| C-H | CC(=O)OCCc1[c]c(C#N)ccc1 + hydrogen atom, [H] | 478.7 |
| C-H | CC(=O)OCCc1cc[c]c(C#N)c1 + hydrogen atom, [H] | 480.3 |
| C-C | CC(=O)OCCc1c[c]ccc1 + [C]#N | 559.6 |